Geometry (computed, gas phase, Å, at the energy minimum):

15
C3H7BO4
O -2.3719 0.3181 0.2531
H 1.9647 1.9597 -0.9936
C -0.0189 -0.2952 -0.5162
C 1.4241 1.4765 -0.1812
H 0.2487 -0.7308 -1.4839
H -1.9486 1.1766 0.1471
O -1.8530 -1.9682 -0.0298
H 1.4635 -1.6447 0.3846
O 0.1027 1.1381 -0.5859
C 1.0683 -0.6396 0.4873
H 1.3503 2.1388 0.6863
H -2.7608 -2.0840 0.2589
B -1.4952 -0.6594 -0.0838
H 0.7358 -0.4713 1.5170
O 2.0903 0.2854 0.1403
SMILES: OB(O)[C@@H]1COCO1

15
C4H8O3
H -0.8588 0.3972 -1.8883
C -1.4057 -0.2533 1.1994
H 1.8912 0.6162 -1.4067
O 0.0530 0.2680 -2.1639
H 0.7721 1.9744 -1.2287
H -1.1139 -0.1593 2.2541
H -2.4855 -0.2500 1.0892
O -0.8817 -1.4260 0.6468
C 0.8589 0.8852 -1.1856
H 1.1577 0.8953 0.9394
H 0.7761 -1.6360 -0.5216
C 0.4813 -1.1135 0.3836
O -0.8549 0.8043 0.4548
C 0.4995 0.4198 0.2067
H 1.1106 -1.4221 1.2209
SMILES: OC[C@@H]1COCO1

18
C5H10O3
O -1.2690 -1.8560 1.3270
O 0.0849 1.5131 -2.0170
H 1.3160 -0.6753 -0.7301
C 0.8190 1.4341 -0.8069
H 0.7502 -2.2823 1.1174
H -0.2578 0.5574 1.5746
C -1.0801 0.7960 -1.7348
H 1.4487 0.0994 1.5997
H 0.2090 -1.6673 2.6781
H -1.5301 0.4609 -2.6645
C 0.0851 -1.5577 1.6022
O -0.6861 -0.3266 -0.9653
H 1.8624 1.6436 -1.0200
H -1.4421 -1.5628 0.4268
C 0.5625 0.0061 -0.3283
H 0.4349 2.1581 -0.0798
C 0.4721 -0.1500 1.1750
H -1.7796 1.4094 -1.1541
SMILES: OCC[C@@H]1COCO1

12
C3H6O2S
H -1.2798 -0.8656 -1.0343
C -0.0654 1.0012 1.1235
O -0.9838 -0.0075 0.7730
C 0.4627 0.5046 -0.9849
H 1.5029 0.1718 -1.0276
H -0.5626 1.7367 1.7461
S 0.5648 -2.0673 -0.0706
H -0.4514 -2.8559 0.2953
H 0.1421 0.8252 -1.9717
H 0.8000 0.5584 1.6308
C -0.4495 -0.5944 -0.3918
O 0.3201 1.5927 -0.0878
SMILES: S[C@@H]1COCO1

18
C7H8O3
H 2.6680 1.5765 -0.8106
C -1.5702 -2.2965 0.8182
H 0.0682 -3.6238 1.3270
C -0.2460 0.9666 0.2276
C 0.4932 -1.4517 0.8835
C -0.3872 -0.4782 0.5531
C 1.6239 1.8631 -0.7287
H -1.0163 0.5342 -1.7950
H 1.5542 -1.3260 0.9949
O 1.0938 1.3679 0.4875
H -0.8753 2.2720 -1.3986
H -0.9379 1.5522 0.8368
C -0.2849 -2.6447 1.0577
H -2.4982 -2.8366 0.8247
O -1.6563 -0.9714 0.5074
H 1.5078 2.9536 -0.7608
C -0.4325 1.2803 -1.2664
O 0.8957 1.2627 -1.7583
SMILES: c1coc([C@@H]2COCO2)c1

10
C3H4BrNO
N 1.4214 -0.5671 -0.6942
H 0.2570 1.7940 0.4110
Br -0.4062 -1.7316 -2.3715
O 1.5590 0.1921 0.4766
H -1.5537 0.4566 -0.3748
C 0.1778 -0.7161 -0.9244
H 0.1846 0.7844 1.8792
H -1.1698 -0.8840 0.7154
C 0.2740 0.7744 0.7979
C -0.7440 -0.1027 0.0849
SMILES: BrC1=NOCC1